Computed proton affinities of c1ncncn1 (isolated molecules, 298.15 K, machine-learned potential, ±0.4 kcal/mol)

ion formed    atom  proton affinity (kcal/mol)
c1nc[nH+]cn1  N     200.6